Distorted molecules: computed forces (eV/Å, ±0.009) and positions (Å); atoms in the order of the SMILES, hydrogens last

C[Si](C)(C)CC(=C=O)c1ccco1

Energy above the relaxed shape: 8.410 eV

{"atoms": ["C", "Si", "C", "C", "C", "C", "C", "O", "C", "C", "C", "C", "O", "H", "H", "H", "H", "H", "H", "H", "H", "H", "H", "H", "H", "H", "H"],
 "forces": [[0.143, -6.606, -0.464], [3.595, -3.122, 0.262], [-1.477, 0.74, -0.341], [-0.208, -0.553, 1.033], [1.872, -2.638, 0.613], [-2.659, 14.981, 8.024], [1.469, -4.394, -1.459], [1.618, -4.114, -1.91], [4.752, -21.931, -0.274], [-2.412, 14.057, 6.778], [-0.388, -4.192, -6.568], [-0.92, 0.998, -0.218], [-2.96, 8.605, -3.239], [0.13, 1.047, 0.272], [0.905, 4.351, 1.024], [-1.474, 1.295, -0.975], [-0.04, 0.461, 1.714], [0.07, 0.257, -0.361], [1.479, 0.242, -0.997], [-1.905, 0.066, 1.233], [-0.635, -1.397, -3.563], [0.194, 3.238, 0.405], [-1.813, 1.834, -0.312], [-0.909, -1.954, -1.421], [0.351, -1.117, -1.747], [0.462, -0.214, 0.68], [0.763, 0.062, 1.812]],
 "positions": [[0.127, -0.037, 3.331], [-0.319, -0.466, 1.553], [-0.612, -2.402, 1.417], [-1.685, 0.422, 0.935], [1.249, -0.168, 0.432], [0.966, -0.679, -1.158], [1.456, -1.625, -1.717], [1.584, -2.735, -1.917], [0.587, 0.815, -1.872], [0.391, 1.958, -1.68], [-0.189, 2.541, -2.794], [-0.117, 1.39, -3.749], [0.436, 0.095, -3.049], [-0.728, -0.425, 3.905], [0.485, 0.877, 3.426], [0.987, -0.759, 3.703], [-1.541, -2.812, 1.818], [0.181, -3.087, 1.717], [-1.081, -2.652, 0.456], [-2.51, 0.127, 1.486], [-1.865, 0.134, -0.009], [-1.532, 1.418, 0.837], [2.086, -0.961, 0.79], [1.733, 0.888, 0.668], [0.401, 2.486, -0.656], [-0.636, 3.472, -3.143], [-0.488, 1.285, -4.824]]}

Bond to hydrogen, length, relaxed length, force on H away from its neighbour:
C1–H14 1.100 1.091 -0.328
C1–H15 0.986 1.091 4.460
C1–H16 1.183 1.091 -2.169
C3–H17 1.092 1.091 0.490
C3–H18 1.090 1.092 -0.210
C3–H19 1.098 1.092 0.186
C4–H20 1.035 1.092 2.156
C4–H21 1.003 1.089 3.868
C4–H22 1.012 1.091 3.176
C5–H23 1.207 1.092 -2.554
C5–H24 1.185 1.093 -2.395
C10–H25 1.152 1.074 -2.062
C11–H26 1.090 1.076 -0.590
C12–H27 1.142 1.074 -1.959

CC#C/C=C(/c1ccco1)C1CC1

Energy above the relaxed shape: 8.355 eV

{"atoms": ["C", "C", "C", "C", "C", "C", "C", "C", "C", "O", "C", "C", "C", "H", "H", "H", "H", "H", "H", "H", "H", "H", "H", "H", "H"],
 "forces": [[7.337, -1.728, 3.437], [0.294, 0.105, -0.797], [-0.904, 2.575, 0.339], [0.764, -8.817, 1.022], [-5.931, 13.162, -7.722], [8.286, -3.262, 8.904], [-0.977, -0.783, -1.433], [-1.502, -6.88, -1.77], [-1.7, 0.247, -0.909], [0.667, 5.545, -0.309], [0.871, -8.785, 3.69], [-2.162, 0.631, -1.747], [-3.266, -6.523, 9.914], [-3.046, -0.544, 1.8], [-0.894, 0.287, -3.139], [-2.725, 1.811, -1.14], [0.009, 1.84, -0.025], [-1.316, 3.169, -1.309], [-0.231, 0.96, 0.298], [-0.595, 1.251, -0.694], [1.285, -0.952, -1.503], [0.121, -0.103, -0.612], [0.366, -0.894, 2.852], [6.653, 6.916, -6.591], [-1.404, 0.772, -2.557]],
 "positions": [[-3.716, -2.129, -2.156], [-2.758, -1.103, -1.62], [-1.792, -0.487, -1.175], [-1.072, 0.73, -0.598], [-0.017, 0.292, 0.332], [0.605, 1.545, 0.551], [1.794, 1.586, 1.658], [2.193, 3.142, 1.865], [1.32, 3.633, 0.998], [0.312, 2.745, 0.34], [0.5, -0.828, 0.69], [0.626, -2.059, -0.285], [1.797, -1.45, 0.268], [-4.43, -2.182, -1.452], [-3.953, -2.087, -3.131], [-2.912, -3.077, -1.907], [-1.404, 1.637, -0.968], [2.306, 0.563, 2.131], [3.178, 3.31, 2.248], [1.216, 4.623, 0.695], [0.059, -0.963, 1.757], [0.237, -2.959, 0.176], [0.394, -1.801, -1.428], [2.289, -0.888, -0.221], [2.393, -1.912, 1.209]]}

Bond to hydrogen, length, relaxed length, force on H away from its neighbour:
C1–H14 1.004 1.089 3.457
C1–H15 1.004 1.089 3.270
C1–H16 1.268 1.090 -3.306
C4–H17 1.034 1.082 1.620
C7–H18 1.238 1.074 -3.663
C8–H19 1.070 1.076 0.045
C9–H20 1.041 1.074 1.452
C11–H21 1.162 1.083 -1.757
C12–H22 1.083 1.079 -0.218
C12–H23 1.195 1.078 -2.993
C13–H24 0.893 1.080 11.630
C13–H25 1.206 1.080 -2.985

C=C[C@H](COC)OC/C=C\CF

Energy above the relaxed shape: 0.772 eV

{"atoms": ["C", "C", "C", "C", "O", "C", "O", "C", "C", "C", "C", "F", "H", "H", "H", "H", "H", "H", "H", "H", "H", "H", "H", "H", "H", "H", "H"],
 "forces": [[-0.014, -0.006, 0.005], [0.003, -0.002, 0.014], [-0.004, -0.024, -0.002], [0.011, 0.002, -0.011], [-0.003, 0.014, 0.039], [-0.008, -0.028, -0.034], [0.001, 0.023, 0.027], [-0.007, 0.025, -0.011], [-0.069, 0.063, -0.144], [-0.673, -0.031, 0.521], [-1.21, 0.929, 1.477], [2.962, -1.3, -2.702], [0.015, -0.001, -0.008], [-0.001, 0.015, 0.003], [0.0, -0.006, -0.002], [0.005, -0.006, -0.011], [-0.001, -0.01, 0.009], [-0.002, 0.01, -0.001], [0.001, 0.017, 0.012], [-0.005, 0.001, 0.005], [-0.004, 0.001, 0.008], [-0.019, 0.004, -0.008], [-0.002, -0.006, 0.013], [0.02, -0.073, -0.003], [0.004, -0.018, -0.028], [-0.508, 0.198, 0.497], [-0.489, 0.208, 0.333]],
 "positions": [[3.249, 0.527, -1.482], [2.353, -0.409, -1.183], [0.989, -0.135, -0.621], [-0.065, -0.707, -1.555], [-1.313, -0.751, -0.896], [-2.329, -1.234, -1.747], [0.835, 1.258, -0.445], [-0.102, 1.643, 0.559], [0.377, 1.281, 1.932], [-0.217, 0.449, 2.792], [-1.474, -0.315, 2.545], [-2.655, 0.192, 3.619], [4.212, 0.256, -1.889], [3.033, 1.571, -1.322], [2.583, -1.455, -1.347], [0.895, -0.648, 0.345], [-0.123, -0.077, -2.449], [0.226, -1.72, -1.862], [-2.104, -2.249, -2.089], [-3.254, -1.244, -1.179], [-2.447, -0.588, -2.622], [-1.083, 1.229, 0.344], [-0.16, 2.728, 0.474], [1.311, 1.746, 2.227], [0.237, 0.294, 3.763], [-1.317, -1.378, 2.729], [-1.855, -0.187, 1.537]]}

Bond to hydrogen, length, relaxed length, force on H away from its neighbour:
C1–H13 1.080 1.080 0.017
C1–H14 1.078 1.078 0.015
C2–H15 1.083 1.083 0.006
C3–H16 1.098 1.098 -0.007
C4–H17 1.095 1.095 -0.013
C4–H18 1.098 1.098 -0.009
C6–H19 1.094 1.094 -0.019
C6–H20 1.086 1.086 0.007
C6–H21 1.094 1.094 -0.005
C8–H22 1.086 1.086 0.017
C8–H23 1.090 1.090 -0.007
C9–H24 1.084 1.084 -0.015
C10–H25 1.083 1.083 -0.021
C11–H26 1.090 1.090 -0.182
C11–H27 1.085 1.085 -0.113